# Bonds broken and formed (computed, gas phase, 298.15 K, bond dissociation enthalpies in kJ/mol, from a machine-learned potential, ±2 kJ/mol)

Nc1ccnnc1 + ClCl (chlorine) → NCl + Clc1ccnnc1; broken N-C in Nc1ccnnc1 440.5, Cl-Cl in ClCl (chlorine) 242.0; formed N-Cl in NCl 256.4, C-Cl in Clc1ccnnc1 394.8; ΔH 682.5 - 651.2 = 31.3 kJ/mol

Nc1ccnnn1 + OO (hydrogen peroxide) → ONc1ccnnn1 + O (water); broken N-H in Nc1ccnnn1 420.9, O-O in OO (hydrogen peroxide) 209.5; formed N-O in ONc1ccnnn1 242.3, H-O in O (water) 496.4; ΔH 630.4 - 738.7 = -108.3 kJ/mol